# Computed bond strengths of CC(=O)Nc1cc(Cc2ccccc2)[nH]n1 (isolated molecules, 298.15 K, ±0.6 kcal/mol)

bond,radicals formed,bond dissociation enthalpy (kcal/mol)
C-H,CC(=O)Nc1cc([CH]c2ccccc2)[nH]n1 + [H] (hydrogen atom),82.2
C-N,C[C]=O (acetyl radical) + [NH]c1cc(Cc2ccccc2)[nH]n1,84.3
C-C,[CH3] (methyl radical) + O=[C]Nc1cc(Cc2ccccc2)[nH]n1,88.6
C-C,[CH2]c1cc(NC(C)=O)n[nH]1 + [c]1ccccc1 (phenyl radical),91.0
N-H,CC(=O)NC1=N[N]C(Cc2ccccc2)=C1 + [H] (hydrogen atom),97.2
C-H,[CH2]C(=O)Nc1cc(Cc2ccccc2)[nH]n1 + [H] (hydrogen atom),97.9
N-H,CC(=O)[N]c1cc(Cc2ccccc2)[nH]n1 + [H] (hydrogen atom),98.3
C-C,CC(=O)Nc1c[c][nH]n1 + [CH2]c1ccccc1 (benzyl radical),99.3
C-H,CC(=O)Nc1cc(Cc2[c]cccc2)[nH]n1 + [H] (hydrogen atom),112.7
C-H,CC(=O)Nc1cc(Cc2c[c]ccc2)[nH]n1 + [H] (hydrogen atom),112.7
C-H,CC(=O)Nc1cc(Cc2cc[c]cc2)[nH]n1 + [H] (hydrogen atom),113.0
C-N,CC([NH])=O + [c]1cc(Cc2ccccc2)[nH]n1,116.7
C-H,CC(=O)Nc1[c]c(Cc2ccccc2)[nH]n1 + [H] (hydrogen atom),121.7